Enthalpies of isomers (computed, isolated molecules, 298.15 K, machine-learned potential, ±1.3 kJ/mol):

C6H12FNO2

isomer: relative enthalpy (kJ/mol)
- N=C(CCF)OCCCO: 0
- CO/C(CF)=N/CCCO: 41

C10H10F6N2O3S

- FC(F)(F)Oc1nsnc1CO[C@@H]1CC[C@H](OC(F)(F)F)C1: 0
- FC(F)(F)Oc1nsnc1CO[C@@H]1CC[C@@H](OC(F)(F)F)C1: 0

C11H22N2S

- CC[C@@]12CCC[C@@H](N)C[C@H]1SCNC2: 0
- CC[C@@]12CCC[C@H](N)C[C@@H]1SCNC2: 1
- CC[C@@]12CCC[C@H](N)C[C@H]1SCNC2: 10
- CC[C@@]12CCC[C@@H](N)C[C@@H]1SCNC2: 17